Computed isomers (isolated molecules, 298.15 K)

C12H12O2 (±0.03 eV)

{"isomer": "C=C/C=C(/C(=O)O)c1ccc(C)cc1", "enthalpy_above_the_lowest_of_these_ev": 0.000}
{"isomer": "C=C/C=C(\\Cc1ccccc1)C(=O)O", "enthalpy_above_the_lowest_of_these_ev": 0.056}
{"isomer": "C=C/C=C(\\C)C(=O)Oc1ccccc1", "enthalpy_above_the_lowest_of_these_ev": 0.500}
{"isomer": "C=C/C=C(/C(=O)OC)c1ccccc1", "enthalpy_above_the_lowest_of_these_ev": 0.530}
{"isomer": "C=C/C=C(/C=O)c1ccc(OC)cc1", "enthalpy_above_the_lowest_of_these_ev": 1.312}
{"isomer": "C=C/C=C(/C(=C)C)C(=O)c1ccco1", "enthalpy_above_the_lowest_of_these_ev": 1.962}

C6H8BrNO (±0.008 eV)

{"isomer": "N#C[C@@H]1CCC[C@@H](Br)O1", "enthalpy_above_the_lowest_of_these_ev": 0.000}
{"isomer": "N#C[C@@H]1CCC[C@H](Br)O1", "enthalpy_above_the_lowest_of_these_ev": 0.167}